**Geometry, computed (gas phase, Å, at the energy minimum)**

**OB(O)CCOc1nsnc1Nc1nnn[nH]1, C5H8BN7O3S**

Rotational constants (GHz): 0.777, 0.171, 0.141

25
OB(O)CCOc1nsnc1Nc1nnn[nH]1
S 2.63 1.39 1.83
N 2.85 -0.17 1.32
O -0.35 0.31 -0.08
H -2.22 0.71 -1.87
C 1.78 -0.51 0.65
H -2.93 0.13 -0.39
N 3.40 -4.67 -0.10
N 4.23 -3.96 0.58
C 0.79 0.53 0.57
H -0.76 2.27 -0.56
O -3.59 3.32 -0.31
C -1.27 1.42 -0.10
H -2.82 3.48 0.23
H -1.49 1.69 0.94
H 4.09 -1.99 1.24
B -3.62 2.12 -0.95
C -2.50 1.01 -0.86
N 1.13 1.63 1.18
H -5.34 2.56 -1.72
N 1.58 -1.74 0.08
N 2.27 -3.96 -0.40
N 3.66 -2.75 0.74
C 2.47 -2.78 0.13
H 0.72 -1.90 -0.41
O -4.70 1.84 -1.73

**OB(O)CN(c1nnno1)[C@H]1Cc2ccccc2[C@H](C(F)(F)F)C1, C13H14BF3N4O3**

Rotational constants (GHz): 0.357, 0.149, 0.148

38
OB(O)CN(c1nnno1)[C@H]1Cc2ccccc2[C@H](C(F)(F)F)C1
B -1.33 -1.37 3.27
N -0.34 3.69 3.16
C 2.81 -0.44 -3.50
C -1.07 -0.44 -1.63
H -1.26 -3.08 2.33
H -1.62 0.20 4.35
C 2.69 -0.11 -2.16
H -0.70 -1.55 0.15
C 0.07 -0.82 2.69
C 0.44 -0.80 -3.61
F -3.06 0.82 -1.49
H 1.76 -1.06 -5.27
H -1.64 -1.29 -2.00
C -1.87 0.77 -2.09
C 1.39 0.18 -0.04
C -1.01 -0.53 -0.11
H -2.00 -0.37 0.33
O -0.16 2.75 2.04
H 0.76 -0.65 3.51
O -1.82 -2.59 2.93
H 3.78 -0.42 -3.97
C -0.01 0.46 0.48
H 2.04 1.02 0.19
N -0.05 0.44 1.94
N -0.44 2.99 4.18
N -0.36 1.65 3.94
H 0.55 -1.54 2.02
C 1.44 -0.12 -1.52
C 1.68 -0.79 -4.23
O -2.06 -0.63 4.12
H -0.30 1.47 0.18
H -0.44 -1.07 -4.17
H 3.57 0.16 -1.59
C 0.31 -0.45 -2.26
F -2.11 0.72 -3.41
C -0.19 1.57 2.63
F -1.25 1.93 -1.85
H 1.80 -0.69 0.49